Calculated bond lengths and angles of C1CN[C@@H]2SCCC[C@]2(O[C@]23CCSC[C@@H]2NCSC3)C1 (isolated molecules, atoms numbered as in the SMILES, hydrogens last):

bond	length (Å)
C1-C2	1.521
C2-N3	1.458
N3-C4	1.455
C4-S5	1.810
S5-C6	1.810
C6-C7	1.519
C7-C8	1.523
C8-C9	1.533
C9-O10	1.433
O10-C11	1.415
C11-C12	1.537
C12-C13	1.522
C13-S14	1.804
S14-C15	1.801
C15-C16	1.520
C16-N17	1.459
N17-C18	1.447
C18-S19	1.804
S19-C20	1.801
C9-C21	1.532
C21-C1	1.527
C9-C4	1.553
C16-C11	1.552
C20-C11	1.540
C1-H22	1.092
C1-H23	1.091
C2-H24	1.094
C2-H25	1.089
N3-H26	1.012
C4-H27	1.094
C6-H28	1.093
C6-H29	1.089
C7-H30	1.093
C7-H31	1.089
C8-H32	1.093
C8-H33	1.091
C12-H34	1.093
C12-H35	1.094
C13-H36	1.089
C13-H37	1.088
C15-H38	1.091
C15-H39	1.090
C16-H40	1.102
N17-H41	1.013
C18-H42	1.088
C18-H43	1.099
C20-H44	1.093
C20-H45	1.085
C21-H46	1.090
C21-H47	1.092

angle	value (degrees)
C2-C1-C21	110.0
C1-C2-N3	113.4
C2-N3-C4	112.6
N3-C4-S5	110.7
N3-C4-C9	114.5
S5-C4-C9	112.5
C4-S5-C6	99.6
S5-C6-C7	112.8
C6-C7-C8	111.7
C7-C8-C9	113.4
C8-C9-O10	103.4
C8-C9-C21	109.7
C8-C9-C4	111.3
O10-C9-C21	115.5